## Reaction enthalpies from bond strengths, computed (gas phase, 298.15 K, bond dissociation enthalpies in kJ/mol, ±2 kJ/mol)

N=C(CC1CCC1)OCC(=O)O + hydrogen fluoride (F) -> fluorocyclobutane (FC1CCC1) + CC(=N)OCC(=O)O: ΔH 34 kJ/mol
  broken: C-C in N=C(CC1CCC1)OCC(=O)O 359, F-H in hydrogen fluoride (F) 570
  formed: C-F in fluorocyclobutane (FC1CCC1) 488, C-H in CC(=N)OCC(=O)O 407